**Enthalpies of homolysis, computed (gas phase, 298.15 K, machine-learned potential, ±2 kJ/mol)**

CC(C)OC(=O)C[Si](C)(C)C

| bond | radicals formed | enthalpy of homolysis (kJ/mol) |
| --- | --- | --- |
| C-C | [CH3] (methyl radical) + C[CH]OC(=O)C[Si](C)(C)C | 375 |
| C-O | C[CH]C (isopropyl radical) + C[Si](C)(C)CC([O])=O | 375 |
| C-O | CC(C)[O] + C[Si](C)(C)C[C]=O | 423 |
| C-C | CC(C)O[C]=O + [CH2][Si](C)(C)C | 393 |
| C-Si | [CH2]C(=O)OC(C)C + C[Si](C)C | 379 |
| C-Si | CC(C)OC(=O)C[Si](C)C + [CH3] (methyl radical) | 389 |
| C-H | [CH2]C(C)OC(=O)C[Si](C)(C)C + [H] (hydrogen atom) | 430 |
| C-H | C[C](C)OC(=O)C[Si](C)(C)C + [H] (hydrogen atom) | 415 |
| C-H | CC(C)OC(=O)[CH][Si](C)(C)C + [H] (hydrogen atom) | 405 |
| C-H | [CH2][Si](C)(C)CC(=O)OC(C)C + [H] (hydrogen atom) | 424 |

CC(C)OC(=O)Cc1ccc(C#N)cc1

| bond | radicals formed | enthalpy of homolysis (kJ/mol) |
| --- | --- | --- |
| C-C | [CH3] (methyl radical) + C[CH]OC(=O)Cc1ccc(C#N)cc1 | 378 |
| C-O | C[CH]C (isopropyl radical) + N#Cc1ccc(CC([O])=O)cc1 | 385 |
| C-O | CC(C)[O] + N#Cc1ccc(C[C]=O)cc1 | 427 |
| C-C | CC(C)O[C]=O + [CH2]c1ccc(C#N)cc1 | 332 |
| C-C | [CH2]C(=O)OC(C)C + N#Cc1cc[c]cc1 | 415 |
| C-C | CC(C)OC(=O)Cc1cc[c]cc1 + [C]#N | 561 |
| C-H | [CH2]C(C)OC(=O)Cc1ccc(C#N)cc1 + [H] (hydrogen atom) | 431 |
| C-H | C[C](C)OC(=O)Cc1ccc(C#N)cc1 + [H] (hydrogen atom) | 416 |
| C-H | CC(C)OC(=O)[CH]c1ccc(C#N)cc1 + [H] (hydrogen atom) | 354 |
| C-H | CC(C)OC(=O)Cc1[c]cc(C#N)cc1 + [H] (hydrogen atom) | 476 |
| C-H | CC(C)OC(=O)Cc1c[c]c(C#N)cc1 + [H] (hydrogen atom) | 479 |